# Enthalpies of isomers of C11H12O2S, calculated (isolated molecules, 298.15 K, from a machine-learned potential, ±0.6 kcal/mol)

isomer	relative enthalpy (kcal/mol)
O=C1OC[C@@H](S)[C@@H]1Cc1ccccc1	0.0
Cc1ccc([C@@H]2C(=O)OC[C@H]2S)cc1	0.3
O=C1OC[C@@H](Cc2ccccc2)[C@@H]1S	2.0
C=C[C@@H](S)OC(=O)Cc1ccccc1	17.0
C=CC(C=C)OC(=O)Cc1cccs1	37.0
C=C(/C=C/c1ccccc1)S(C)(=O)=O	37.1
C=C(/C=C/S(C)(=O)=O)c1ccccc1	37.5
CC#CC[C@@H](OC(C)=O)c1cccs1	40.3
C#CCC[C@@H](OC(C)=O)c1cccs1	43.0
C=C(S)CO/C=C\Oc1ccccc1	56.9
C=C[C@@H](OC/C=C/C=O)c1cccs1	57.9
C=C[C@@H](C=O)OC/C=C/c1cccs1	58.7